Isomers, computed (isolated molecules, 298.15 K)

C11H12O (±0.2 kcal/mol):

{"isomer": "c1ccc([C@H]2O[C@H]2C2CC2)cc1", "enthalpy_above_the_lowest_of_these_kcal_per_mol": 1.2}
{"isomer": "c1ccc([C@H]2O[C@@H]2C2CC2)cc1", "enthalpy_above_the_lowest_of_these_kcal_per_mol": 0.0}

C10H17NO4S (±0.7 kcal/mol):

{"isomer": "O=[N+]([O-])[C@H]1C[C@]2(CCO)CCCCO[C@@H]2S1", "enthalpy_above_the_lowest_of_these_kcal_per_mol": 69.2}
{"isomer": "CS(=O)(=O)[C@H]1CC[C@@H]2C[C@H]([N+](=O)[O-])C[C@H]2C1", "enthalpy_above_the_lowest_of_these_kcal_per_mol": 52.1}
{"isomer": "CO[C@H](C)OC[C@H](c1cc[nH]c1)S(C)(=O)=O", "enthalpy_above_the_lowest_of_these_kcal_per_mol": 22.6}
{"isomer": "COC(=O)C[C@H]1NC[C@@H]2CSCO[C@@]21OC", "enthalpy_above_the_lowest_of_these_kcal_per_mol": 12.6}
{"isomer": "O=C(O)[C@H]1CNC[C@H]2SCO[C@@H](CCO)[C@@H]21", "enthalpy_above_the_lowest_of_these_kcal_per_mol": 0.0}

C8H6O2 (±0.5 kcal/mol):

{"isomer": "C#Cc1cocc1C(C)=O", "enthalpy_above_the_lowest_of_these_kcal_per_mol": 47.0}
{"isomer": "OC#Cc1cccc(O)c1", "enthalpy_above_the_lowest_of_these_kcal_per_mol": 40.8}
{"isomer": "C#Cc1cc(O)cc(O)c1", "enthalpy_above_the_lowest_of_these_kcal_per_mol": 30.1}
{"isomer": "O=Cc1ccccc1C=O", "enthalpy_above_the_lowest_of_these_kcal_per_mol": 4.4}
{"isomer": "O=Cc1cccc(C=O)c1", "enthalpy_above_the_lowest_of_these_kcal_per_mol": 0.7}
{"isomer": "Oc1ccc2ccoc2c1", "enthalpy_above_the_lowest_of_these_kcal_per_mol": 0.0}

C9H18N2O2 (±0.2 kcal/mol):

{"isomer": "CO/C(CC(C)(C)C)=N\\CC(N)=O", "enthalpy_above_the_lowest_of_these_kcal_per_mol": 4.6}
{"isomer": "CO/C(CC(C)(C)C)=N/CC(N)=O", "enthalpy_above_the_lowest_of_these_kcal_per_mol": 0.0}

C10H13FO2 (±0.6 kcal/mol):

{"isomer": "COC(Cc1ccc(F)cc1)OC", "enthalpy_above_the_lowest_of_these_kcal_per_mol": 16.5}
{"isomer": "COC[C@H](CO)c1ccc(F)cc1", "enthalpy_above_the_lowest_of_these_kcal_per_mol": 14.1}
{"isomer": "COC(C)(OC)c1ccc(F)cc1", "enthalpy_above_the_lowest_of_these_kcal_per_mol": 13.2}
{"isomer": "COc1ccc([C@H](CO)CF)cc1", "enthalpy_above_the_lowest_of_these_kcal_per_mol": 12.8}
{"isomer": "OCC(CO)Cc1ccc(F)cc1", "enthalpy_above_the_lowest_of_these_kcal_per_mol": 4.0}
{"isomer": "O[C@H](CCF)[C@H](O)c1ccccc1", "enthalpy_above_the_lowest_of_these_kcal_per_mol": 0.0}

C4H9NO2S (±0.4 kcal/mol):

{"isomer": "C[C@H](S)CC[N+](=O)[O-]", "enthalpy_above_the_lowest_of_these_kcal_per_mol": 58.1}
{"isomer": "COCC/C(S)=N/O", "enthalpy_above_the_lowest_of_these_kcal_per_mol": 47.8}
{"isomer": "C[C@H]1N[C@@H]1S(C)(=O)=O", "enthalpy_above_the_lowest_of_these_kcal_per_mol": 30.8}
{"isomer": "C/C=N/CS(C)(=O)=O", "enthalpy_above_the_lowest_of_these_kcal_per_mol": 19.6}
{"isomer": "N[C@H]1C[C@H](O)OCS1", "enthalpy_above_the_lowest_of_these_kcal_per_mol": 6.9}
{"isomer": "CN(CO)C(=O)CS", "enthalpy_above_the_lowest_of_these_kcal_per_mol": 0.0}

C8H7NO2 (±0.5 kcal/mol):

{"isomer": "C#CCc1cc(C(C)=O)on1", "enthalpy_above_the_lowest_of_these_kcal_per_mol": 70.4}
{"isomer": "C#CC[C@H](O)/C=C/C(=O)C#N", "enthalpy_above_the_lowest_of_these_kcal_per_mol": 65.7}
{"isomer": "C#CC[C@H]1COC(=O)[C@@H]1C#N", "enthalpy_above_the_lowest_of_these_kcal_per_mol": 40.2}
{"isomer": "Cc1cc(-c2ccco2)no1", "enthalpy_above_the_lowest_of_these_kcal_per_mol": 39.5}
{"isomer": "C#CCc1ccc(C(N)=O)o1", "enthalpy_above_the_lowest_of_these_kcal_per_mol": 35.8}
{"isomer": "NC(=O)c1ccc2c(c1)OC2", "enthalpy_above_the_lowest_of_these_kcal_per_mol": 19.1}
{"isomer": "Nc1ccc(C(=O)C=O)cc1", "enthalpy_above_the_lowest_of_these_kcal_per_mol": 4.8}
{"isomer": "Nc1cc2ccc(O)cc2o1", "enthalpy_above_the_lowest_of_these_kcal_per_mol": 0.0}

C5H9NO (±0.17 kcal/mol):

{"isomer": "C/N=C(/C)C(C)=O", "enthalpy_above_the_lowest_of_these_kcal_per_mol": 5.0}
{"isomer": "C/N=C(\\C)C(C)=O", "enthalpy_above_the_lowest_of_these_kcal_per_mol": 0.0}